Enthalpies of homolysis (computed, isolated molecules, 298.15 K, some bonds left out, ±2 kJ/mol):

O=C(O)N(F)[SiH3]

bond: radicals formed, enthalpy of homolysis (kJ/mol)
- C-N: O=[C]O + F[N][SiH3], 379
- F-N: O=C(O)[N][SiH3] + [F] (fluorine atom), 289
- N-Si: O=C(O)[N]F + [SiH3], 383
- O-H: [O]C(=O)N(F)[SiH3] + [H] (hydrogen atom), 465
- Si-H: O=C(O)N(F)[SiH2] + [H] (hydrogen atom), 385

O=C(O)N(O)B(O)O

- C-O: O=[C]N(O)B(O)O + [OH] (hydroxyl radical), 460
- C-N: O=[C]O + O[N]B(O)O, 387
- N-O: O=C(O)[N]B(O)O + [OH] (hydroxyl radical), 306
- B-N: O=C(O)[N]O + O[B]O, 460
- B-O: O=C(O)N(O)[B]O + [OH] (hydroxyl radical), 636
- O-H: [O]C(=O)N(O)B(O)O + [H] (hydrogen atom), 471
- O-H: [O]N(B(O)O)C(=O)O + [H] (hydrogen atom), 333
- O-H: [O]B(O)N(O)C(=O)O + [H] (hydrogen atom), 511

O=C(O)N(O)OC(F)(F)F

- C-O: O=[C]N(O)OC(F)(F)F + [OH] (hydroxyl radical), 457
- C-N: O=[C]O + O[N]OC(F)(F)F, 266
- N-O: O=C(O)[N]OC(F)(F)F + [OH] (hydroxyl radical), 241
- N-O: O=C(O)[N]O + [O]C(F)(F)F, 196
- C-O: [O]N(O)C(=O)O + F[C](F)F, 275
- C-F: O=C(O)N(O)O[C](F)F + [F] (fluorine atom), 537
- O-H: [O]C(=O)N(O)OC(F)(F)F + [H] (hydrogen atom), 461
- O-H: [O]N(OC(F)(F)F)C(=O)O + [H] (hydrogen atom), 330

O=C(O)N(O)S

- C-O: O=[C]N(O)S + [OH] (hydroxyl radical), 454
- C-N: O=[C]O + O[N]S, 289
- N-O: O=C(O)[N]S + [OH] (hydroxyl radical), 188
- N-S: O=C(O)[N]O + [SH] (sulfanyl radical), 193
- O-H: [O]N(S)C(=O)O + [H] (hydrogen atom), 313
- S-H: O=C(O)N(O)[S] + [H] (hydrogen atom), 290

O=C(O)N(OC(F)(F)F)c1ccco1

- C-O: O=[C]N(OC(F)(F)F)c1ccco1 + [OH] (hydroxyl radical), 446
- C-N: O=[C]O + FC(F)(F)O[N]c1ccco1, 258
- N-O: O=C(O)[N]c1ccco1 + [O]C(F)(F)F, 159
- C-O: [O]N(C(=O)O)c1ccco1 + F[C](F)F, 278
- C-F: O=C(O)N(O[C](F)F)c1ccco1 + [F] (fluorine atom), 537
- C-N: O=C(O)[N]OC(F)(F)F + [c]1ccco1, 410
- O-H: [O]C(=O)N(OC(F)(F)F)c1ccco1 + [H] (hydrogen atom), 456
- C-H: O=C(O)N(OC(F)(F)F)c1[c]cco1 + [H] (hydrogen atom), 506
- C-H: O=C(O)N(OC(F)(F)F)c1c[c]co1 + [H] (hydrogen atom), 503
- C-H: O=C(O)N(OC(F)(F)F)c1cc[c]o1 + [H] (hydrogen atom), 502

O=C(O)N(Oc1ccccc1)OC(F)(F)F

- C-O: O=[C]N(Oc1ccccc1)OC(F)(F)F + [OH] (hydroxyl radical), 458
- C-N: O=[C]O + FC(F)(F)O[N]Oc1ccccc1, 264
- N-O: O=C(O)[N]OC(F)(F)F + [O]c1ccccc1 (phenoxy radical), 117
- C-O: [O]N(OC(F)(F)F)C(=O)O + [c]1ccccc1 (phenyl radical), 306
- N-O: O=C(O)[N]Oc1ccccc1 + [O]C(F)(F)F, 205
- C-O: [O]N(Oc1ccccc1)C(=O)O + F[C](F)F, 290
- C-F: O=C(O)N(O[C](F)F)Oc1ccccc1 + [F] (fluorine atom), 536
- O-H: [O]C(=O)N(Oc1ccccc1)OC(F)(F)F + [H] (hydrogen atom), 460
- C-H: O=C(O)N(Oc1[c]cccc1)OC(F)(F)F + [H] (hydrogen atom), 478
- C-H: O=C(O)N(Oc1c[c]ccc1)OC(F)(F)F + [H] (hydrogen atom), 473
- C-H: O=C(O)N(Oc1cc[c]cc1)OC(F)(F)F + [H] (hydrogen atom), 476

O=C(O)N(Oc1ccccc1)[N+](=O)[O-]

- C-O: O=[C]N(Oc1ccccc1)[N+](=O)[O-] + [OH] (hydroxyl radical), 449
- C-N: O=[C]O + O=[N+]([O-])[N]Oc1ccccc1, 281
- N-O: O=C(O)[N][N+](=O)[O-] + [O]c1ccccc1 (phenoxy radical), 148
- C-O: [O]N(C(=O)O)[N+](=O)[O-] + [c]1ccccc1 (phenyl radical), 319
- O-H: [O]C(=O)N(Oc1ccccc1)[N+](=O)[O-] + [H] (hydrogen atom), 464
- C-H: O=C(O)N(Oc1[c]cccc1)[N+](=O)[O-] + [H] (hydrogen atom), 477
- C-H: O=C(O)N(Oc1c[c]ccc1)[N+](=O)[O-] + [H] (hydrogen atom), 474
- C-H: O=C(O)N(Oc1cc[c]cc1)[N+](=O)[O-] + [H] (hydrogen atom), 476
- N-N: O=C(O)[N]Oc1ccccc1 + O=[N+][O-], 99

O=C(O)N(S)C1CCC1

- C-O: O=[C]N(S)C1CCC1 + [OH] (hydroxyl radical), 450
- C-N: O=[C]O + S[N]C1CCC1, 339
- N-S: O=C(O)[N]C1CCC1 + [SH] (sulfanyl radical), 281
- C-N: O=C(O)[N]S + [CH]1CCC1, 313
- S-H: O=C(O)N([S])C1CCC1 + [H] (hydrogen atom), 303
- C-H: O=C(O)N(S)[C]1CCC1 + [H] (hydrogen atom), 406
- C-H: O=C(O)N(S)C1[CH]CC1 + [H] (hydrogen atom), 422
- C-H: O=C(O)N(S)C1C[CH]C1 + [H] (hydrogen atom), 422